Geometry (calculated, gas phase, Å, at the energy minimum):

50
C16H26N4O3S
H 0.089 -2.038 0.614
H -4.185 -1.542 -3.103
H 3.322 2.253 -2.239
H -0.202 -0.014 -2.219
C -1.636 -2.399 -1.502
C -2.228 -1.216 -0.737
C 0.491 -0.605 -1.621
C 3.462 2.588 -1.202
H -4.321 -3.109 -2.290
N -0.565 -3.051 2.810
O -2.402 -2.440 -2.695
S 0.124 -2.349 -1.894
H 1.103 1.968 -1.984
H 5.604 2.386 -1.246
N -0.661 -3.729 3.892
H -2.101 -2.000 1.226
N -0.286 -2.982 4.981
O 2.426 2.024 -0.408
C 0.157 -0.751 2.240
H -2.316 1.034 0.922
H -0.840 1.532 -0.544
H 4.278 4.505 -1.739
C 0.047 -1.815 4.504
H 0.398 -0.962 5.055
H 4.745 0.939 -0.693
H -4.318 -0.578 -0.927
H 0.144 1.734 0.907
H -1.787 -3.323 -0.929
H -4.088 -2.155 -0.171
H 3.542 4.449 -0.130
N -0.119 -1.820 3.163
C -3.760 -2.174 -2.327
H -1.969 -0.308 -1.284
C -3.720 -1.486 -0.951
C -1.802 -1.079 0.717
H 1.564 -0.171 0.177
C 0.156 1.377 -0.121
H -2.230 0.169 2.451
C -0.252 -1.020 0.820
O 0.673 0.235 2.689
C 3.445 4.107 -1.161
H 4.892 2.341 0.374
H 1.475 -0.468 -2.068
C -2.522 0.080 1.404
H 2.527 4.515 -1.578
C 0.524 -0.109 -0.152
H -3.598 -0.083 1.383
C 4.758 2.027 -0.661
H 0.833 3.281 -0.833
C 1.127 2.231 -0.918
SMILES: CC(C)OCC[C@@H]1CS[C@@H]2OCC[C@H]2[C@H](C)[C@@H]1C(=O)n1cnnn1

50
C16H26N4O3S
C -2.497 0.985 0.635
H -0.540 -1.688 -1.122
H 0.095 0.025 -0.042
H 1.511 0.708 4.742
C -1.380 -1.189 -1.614
C -0.140 0.322 -3.197
H -3.375 -3.636 -2.521
C 2.138 0.050 4.144
H -1.512 2.566 -0.388
O 1.024 0.573 2.041
H -3.417 -0.719 -1.123
H 2.589 -2.267 2.742
H 2.452 -0.777 4.779
N 3.493 -0.679 -1.244
C -2.596 -1.324 -0.713
N 2.256 -0.397 -1.067
H 0.188 1.340 -3.410
C -0.975 0.253 -1.917
S -2.392 -0.788 1.001
H 3.174 -0.911 1.772
C -2.508 -3.226 -2.007
C 1.410 -0.483 2.922
C 3.385 1.444 -1.387
H 0.499 -1.007 3.236
H -1.800 -4.031 -1.809
H 0.737 -0.323 -3.138
H 3.025 0.602 3.831
C -0.055 1.342 2.532
C -0.509 2.312 1.460
C -0.277 0.849 -0.645
H -2.899 1.454 1.533
H -1.217 3.003 1.925
C -1.849 -2.074 -2.767
O 0.947 2.851 -1.260
H -2.580 -1.544 -3.382
H 0.250 1.915 3.413
H 0.346 2.915 1.155
N 2.150 0.950 -1.152
H 3.592 2.492 -1.499
H 1.744 -1.807 1.256
C 2.280 -1.426 2.122
C -1.204 1.714 0.227
N 4.237 0.458 -1.442
H -1.041 -2.417 -3.410
H -0.738 -0.007 -4.044
H -1.880 0.845 -2.097
H -0.870 0.675 2.840
C 0.920 1.671 -1.034
O -2.935 -2.690 -0.739
H -3.260 1.094 -0.137
SMILES: CC(C)OCC[C@@H]1CS[C@@H]2OCC[C@H]2[C@H](C)[C@H]1C(=O)n1cnnn1

24
C7H13N3O
H 2.841 0.861 -0.736
H -0.176 -3.348 0.334
H 1.719 0.125 -1.877
N 0.716 4.038 -0.616
C -2.161 -1.430 0.455
C -0.717 -1.346 0.897
C 1.028 1.904 -0.924
H -2.775 -1.877 1.236
H -1.236 4.056 -1.164
O -0.012 -0.718 -0.167
H -1.080 1.513 -1.576
H -0.735 -3.190 2.007
N 1.600 3.084 -0.544
H 1.967 -1.203 0.204
H -2.238 -2.043 -0.442
C -0.283 2.151 -1.245
H -0.641 -0.703 1.784
C 1.307 -0.332 0.161
C -0.147 -2.716 1.222
C 1.792 0.626 -0.911
H 1.321 0.160 1.141
H -2.549 -0.437 0.232
N -0.424 3.479 -1.041
H 0.883 -2.654 1.570
SMILES: CC(C)OCCc1c[nH]nn1